**Conformers (calculated, isolated molecules, atoms numbered as in the SMILES, hydrogens last, from a machine-learned potential, ±0.1 kcal/mol)**

O=C(/C=C/[C@H]1N[C@H]1C#CBr)NC1CCCC1

| conformer | shape | energy above the lowest (kcal/mol) |
| --- | --- | --- |
| 1 | O1-C2-C3-C4 0°; C3-C4-C5-N6 137°; O1-C2-N11-C12 1°; C2-N11-C12-C13 65° | 0.00 |
| 2 | O1-C2-C3-C4 -4°; C3-C4-C5-N6 -11°; O1-C2-N11-C12 4°; C2-N11-C12-C13 -157° | 0.85 |
| 3 | O1-C2-C3-C4 -4°; C3-C4-C5-N6 -15°; O1-C2-N11-C12 -1°; C2-N11-C12-C13 158° | 0.96 |
| 4 | O1-C2-C3-C4 -1°; C3-C4-C5-N6 -9°; O1-C2-N11-C12 -2°; C2-N11-C12-C13 161° | 0.97 |
| 5 | O1-C2-C3-C4 6°; C3-C4-C5-N6 -117°; O1-C2-N11-C12 -4°; C2-N11-C12-C13 -74° | 1.87 |

O=C(/C=C\[C@H]1N[C@@H]1C#CBr)NC1CCCC1

| conformer | shape | energy above the lowest (kcal/mol) |
| --- | --- | --- |
| 1 | O1-C2-C3-C4 2°; C3-C4-C5-N6 155°; O1-C2-N11-C12 -2°; C2-N11-C12-C13 -85° | 0.00 |
| 2 | O1-C2-C3-C4 0°; C3-C4-C5-N6 155°; O1-C2-N11-C12 -1°; C2-N11-C12-C13 -171° | 0.17 |
| 3 | O1-C2-C3-C4 -141°; C3-C4-C5-N6 178°; O1-C2-N11-C12 0°; C2-N11-C12-C13 -166° | 0.42 |
| 4 | O1-C2-C3-C4 -4°; C3-C4-C5-N6 -20°; O1-C2-N11-C12 2°; C2-N11-C12-C13 -77°; hydrogen bond N6-H···O1 1.90 Å | 1.71 |
| 5 | O1-C2-C3-C4 -151°; C3-C4-C5-N6 -35°; O1-C2-N11-C12 2°; C2-N11-C12-C13 -78°; hydrogen bond N11-H···N6 1.92 Å | 1.75 |

C[Si](C)(C)[C@@H]1CC[C@@H]([SiH3])CC1

| conformer | shape | energy above the lowest (kcal/mol) |
| --- | --- | --- |
| 1 | C1-Si2-C5-C6 -177°; Si2 on C5 equatorial; Si9 on C8 equatorial | 0.00 |
| 2 | C1-Si2-C5-C6 70° | 6.06 |

NCOC(=O)/C=C/Br

| conformer | shape | energy above the lowest (kcal/mol) |
| --- | --- | --- |
| 1 | H9-N1-C2-O3 -61°; N1-C2-O3-C4 180°; C2-O3-C4-O5 0°; O3-C4-C6-C7 180° | 0.00 |
| 2 | H9-N1-C2-O3 62°; N1-C2-O3-C4 180°; C2-O3-C4-O5 0°; O3-C4-C6-C7 0° | 0.42 |
| 3 | H9-N1-C2-O3 117°; N1-C2-O3-C4 -178°; C2-O3-C4-O5 0°; O3-C4-C6-C7 -179° | 3.33 |

NCOC(=O)/C=C\Br

| conformer | shape | energy above the lowest (kcal/mol) |
| --- | --- | --- |
| 1 | H9-N1-C2-O3 -61°; N1-C2-O3-C4 179°; C2-O3-C4-O5 0°; O3-C4-C6-C7 180° | 0.00 |
| 2 | H9-N1-C2-O3 61°; N1-C2-O3-C4 179°; C2-O3-C4-O5 1°; O3-C4-C6-C7 1° | 0.56 |
| 3 | H9-N1-C2-O3 96°; N1-C2-O3-C4 -70°; C2-O3-C4-O5 -2°; O3-C4-C6-C7 1° | 2.19 |
| 4 | H9-N1-C2-O3 -116°; N1-C2-O3-C4 179°; C2-O3-C4-O5 0°; O3-C4-C6-C7 180° | 3.29 |
| 5 | H9-N1-C2-O3 112°; N1-C2-O3-C4 177°; C2-O3-C4-O5 -1°; O3-C4-C6-C7 -7° | 4.22 |

C=C(CO/C=C/CC)Cc1ccccc1

| conformer | shape | energy above the lowest (kcal/mol) |
| --- | --- | --- |
| 1 | C1-C2-C3-O4 -127°; C2-C3-O4-C5 -176°; C3-O4-C5-C6 0°; C5-C6-C7-C8 -117°; C1-C2-C9-C10 -121° | 0.00 |
| 2 | C1-C2-C3-O4 -128°; C2-C3-O4-C5 -178°; C3-O4-C5-C6 1°; C5-C6-C7-C8 1°; C1-C2-C9-C10 -119° | 0.67 |
| 3 | C1-C2-C3-O4 124°; C2-C3-O4-C5 176°; C3-O4-C5-C6 0°; C5-C6-C7-C8 -119°; C1-C2-C9-C10 2° | 0.88 |
| 4 | C1-C2-C3-O4 -124°; C2-C3-O4-C5 -176°; C3-O4-C5-C6 -1°; C5-C6-C7-C8 -116°; C1-C2-C9-C10 -2° | 0.88 |
| 5 | C1-C2-C3-O4 -10°; C2-C3-O4-C5 -81°; C3-O4-C5-C6 6°; C5-C6-C7-C8 119°; C1-C2-C9-C10 -122° | 1.65 |